**Electron affinities of radicals, calculated (isolated molecules, 298.15 K, ±0.5 kcal/mol)**

| radical | anion | electron affinity (kcal/mol) |
| --- | --- | --- |
| [O]Cc1coc(F)n1 | [O-]Cc1coc(F)n1 | 54.4 |
| [O]Cc1coc(O)n1 | [O-]Cc1coc(O)n1 | 50.4 |
| [O]c1nc(CO)co1 | [O-]c1nc(CO)co1 | 63.1 |
| [O]Cc1coc(S)n1 | [O-]Cc1coc(S)n1 | 52.2 |
| OCc1coc([S])n1 | OCc1coc([S-])n1 | 67.5 |
| [O]Cc1nc(Br)co1 | [O-]Cc1nc(Br)co1 | 57.4 |
| [O]Cc1nc(Cl)co1 | [O-]Cc1nc(Cl)co1 | 57.1 |
| [O]Cc1nc(O)co1 | [O-]Cc1nc(O)co1 | 53.9 |
| [O]c1coc(CO)n1 | [O-]c1coc(CO)n1 | 52.3 |